Computed conformers (gas phase, atoms numbered as in the SMILES, hydrogens last, from a machine-learned potential, ±0.4 kJ/mol)

C=C[C@H](OC(=O)CC1CC1)[C@@H]1CO1

conformer: shape, relative energy (kJ/mol)
1: C1-C2-C3-O4 5°; C2-C3-O4-C5 87°; C3-O4-C5-O6 1°; O4-C5-C7-C8 58°; C5-C7-C8-C9 148°, 0.00
2: C1-C2-C3-O4 -122°; C2-C3-O4-C5 148°; C3-O4-C5-O6 1°; O4-C5-C7-C8 -98°; C5-C7-C8-C9 152°, 0.64
3: C1-C2-C3-O4 5°; C2-C3-O4-C5 90°; C3-O4-C5-O6 1°; O4-C5-C7-C8 -169°; C5-C7-C8-C9 157°, 1.58
4: C1-C2-C3-O4 -115°; C2-C3-O4-C5 86°; C3-O4-C5-O6 2°; O4-C5-C7-C8 66°; C5-C7-C8-C9 147°, 1.60
5: C1-C2-C3-O4 -116°; C2-C3-O4-C5 89°; C3-O4-C5-O6 1°; O4-C5-C7-C8 179°; C5-C7-C8-C9 -86°, 1.69

C=C[C@H](OC(=O)CC1CC1)OC(F)(F)F

1: C1-C2-C3-O4 -120°; C2-C3-O4-C5 129°; C3-O4-C5-O6 -5°; O4-C5-C7-C8 -68°; C5-C7-C8-C9 -78°, 0.00
2: C1-C2-C3-O4 -11°; C2-C3-O4-C5 128°; C3-O4-C5-O6 -6°; O4-C5-C7-C8 -91°; C5-C7-C8-C9 153°, 1.04
3: C1-C2-C3-O4 -11°; C2-C3-O4-C5 132°; C3-O4-C5-O6 -7°; O4-C5-C7-C8 -177°; C5-C7-C8-C9 83°, 1.15
4: C1-C2-C3-O4 -124°; C2-C3-O4-C5 158°; C3-O4-C5-O6 -4°; O4-C5-C7-C8 178°; C5-C7-C8-C9 -84°, 4.90
5: C1-C2-C3-O4 -108°; C2-C3-O4-C5 94°; C3-O4-C5-O6 0°; O4-C5-C7-C8 100°; C5-C7-C8-C9 41°, 5.22